# Calculated conformers of O=[N+]([O-])c1ccc(CO[SiH3])cc1 (gas phase, atoms numbered as in the SMILES, hydrogens last, machine-learned potential, ±0.1 kcal/mol)

| conformer | shape | relative energy (kcal/mol) |
| --- | --- | --- |
| 1 | O1-N2-C4-C5 0°; C6-C7-C8-O9 -2°; C7-C8-O9-Si10 173° | 0.00 |
| 2 | O1-N2-C4-C5 -1°; C6-C7-C8-O9 -138°; C7-C8-O9-Si10 74° | 0.40 |